**Heats of reaction (computed, gas phase, 298.15 K, ±0.02 to 0.05 eV)**

reaction: heat of reaction (eV)
- COC(=O)COCC(C)=O + CO (methanol) = COC(=O)COCC(C)(O)OC: -0.442
- COC(=O)COCC(C)=O + O (water) = COC(=O)COCC(C)(O)O: -0.284
- COC(=O)COCC(C)=O + CN (methylamine) = CN=C(C)COCC(=O)OC + O (water): -0.043
- COC(=O)COCC(C)=O + ClCl (chlorine) = COC(=O)COCC(=O)CCl + Cl (hydrogen chloride): -1.063
- COC(=O)COCC(C)=O + [H][H] (hydrogen) = COC(=O)COCC(C)O: -0.718
- COC(=O)COCC(C)=O + NO (hydroxylamine) = COC(=O)COCC(C)=NO + O (water): -0.466
- COC(=O)COCC(C)=O + O (water) = CC(=O)COCC(=O)O + CO (methanol): 0.223
- COC(=O)COCC(C)=O + ClCl (chlorine) = COC(=O)C(Cl)OCC(C)=O + Cl (hydrogen chloride): -1.251
- N#CCOc1cccc(C#N)c1 + C (methane) = C#N (hydrogen cyanide) + Cc1cccc(OCC#N)c1: 0.333
- N#CCOc1cccc(C#N)c1 + C (methane) = CC#N (acetonitrile) + COc1cccc(C#N)c1: -0.146
- N#CCOc1cccc(C#N)c1 + O[N+](=O)[O-] (nitric acid) = N#CCOc1ccc([N+](=O)[O-])c(C#N)c1 + O (water): -1.010
- N#CCOc1cccc(C#N)c1 + O (water) = N#Cc1cccc(OCC(N)=O)c1: -1.006
- N#CCOc1cccc(C#N)c1 + O[N+](=O)[O-] (nitric acid) = N#CCOc1cccc(C#N)c1[N+](=O)[O-] + O (water): -0.853
- N#CCOc1cccc(C#N)c1 + ClCl (chlorine) = N#CCOc1cccc(C#N)c1Cl + Cl (hydrogen chloride): -1.090
- N#CCOc1cccc(C#N)c1 + O (water) = N#CCOc1cccc(C(N)=O)c1: -0.815
- N#CCOc1cccc(C#N)c1 + ClCl (chlorine) = N#Cc1cccc(OC(Cl)C#N)c1 + Cl (hydrogen chloride): -1.080
- c1ccc(NCC2CCCCCC3SCCCCC23)cc1 + ClCl (chlorine) = Clc1ccc(NCC2CCCCCC3SCCCCC23)cc1 + Cl (hydrogen chloride): -1.208
- c1ccc(NCC2CCCCCC3SCCCCC23)cc1 + OO (hydrogen peroxide) = O=S1CCCCC2C(CNc3ccccc3)CCCCCC21 + O (water): -2.077
- c1ccc(NCC2CCCCCC3SCCCCC23)cc1 + O[N+](=O)[O-] (nitric acid) = O=[N+]([O-])c1ccc(NCC2CCCCCC3SCCCCC23)cc1 + O (water): -1.365
- c1ccc(NCC2CCCCCC3SCCCCC23)cc1 + ClCl (chlorine) = ClC1CCCC2C(CNc3ccccc3)CCCCCC2S1 + Cl (hydrogen chloride): -1.251
- c1ccc(NCC2CCCCCC3SCCCCC23)cc1 + ClCl (chlorine) = ClC1CCSC2CCCCCC(CNc3ccccc3)C2C1 + Cl (hydrogen chloride): -1.403
- c1ccc(NCC2CCCCCC3SCCCCC23)cc1 + O[N+](=O)[O-] (nitric acid) = O=[N+]([O-])c1cccc(NCC2CCCCCC3SCCCCC23)c1 + O (water): -1.416
- c1ccc(NCC2CCCCCC3SCCCCC23)cc1 + ClCl (chlorine) = Clc1cccc(NCC2CCCCCC3SCCCCC23)c1 + Cl (hydrogen chloride): -1.304
- c1ccc(NCC2CCCCCC3SCCCCC23)cc1 + C (methane) = CC1CCCCCC2SCCCCC12 + CNc1ccccc1: 0.263
- CSc1cc(C(=O)O)n[nH]1 + ClCl (chlorine) = CSc1[nH]nc(C(=O)O)c1Cl + Cl (hydrogen chloride): -1.060
- CSc1cc(C(=O)O)n[nH]1 = CSc1ccn[nH]1 + O=C=O (carbon dioxide): -0.194
- CSc1cc(C(=O)O)n[nH]1 + ClCl (chlorine) = O=C(O)c1cc(SCCl)[nH]n1 + Cl (hydrogen chloride): -1.184
- CSc1cc(C(=O)O)n[nH]1 + C (methane) = CSc1cc(C)n[nH]1 + O=CO (formic acid): 0.338
- CSc1cc(C(=O)O)n[nH]1 + O[N+](=O)[O-] (nitric acid) = CSc1[nH]nc(C(=O)O)c1[N+](=O)[O-] + O (water): -0.891
- CSc1cc(C(=O)O)n[nH]1 + CN (methylamine) = CNC(=O)c1cc(SC)[nH]n1 + O (water): -0.446
- CSc1cc(C(=O)O)n[nH]1 + CO (methanol) = COC(=O)c1cc(SC)[nH]n1 + O (water): -0.201
- CSc1cc(C(=O)O)n[nH]1 + OO (hydrogen peroxide) = CS(=O)c1cc(C(=O)O)n[nH]1 + O (water): -2.138
- CCCN=CCN(C)C + ClCl (chlorine) = CCCN=CC(Cl)N(C)C + Cl (hydrogen chloride): -1.439
- CCCN=CCN(C)C + C (methane) = CC (ethane) + CCN=CCN(C)C: 0.134
- CCCN=CCN(C)C + ClCl (chlorine) = CCC(Cl)N=CCN(C)C + Cl (hydrogen chloride): -1.355
- CCCN=CCN(C)C + [H][H] (hydrogen) = CCCNCCN(C)C: -0.874
- CS(=O)(=O)CN + ClCl (chlorine) = CS(=O)(=O)C(N)Cl + Cl (hydrogen chloride): -1.219
- CS(=O)(=O)CN + ClCl (chlorine) = NCS(=O)(=O)CCl + Cl (hydrogen chloride): -0.991
- C=CC=C(O)C(=O)S + C=CC=C (1,3-butadiene) = O=C(S)C(O)=CC1CC=CCC1: -1.538
- C=CC=C(O)C(=O)S + O (water) = CC(O)C=C(O)C(=O)S: -0.280
- C=CC=C(O)C(=O)S + Br (hydrogen bromide) = C=CCC(O)(Br)C(=O)S: -0.302
- C=CC=C(O)C(=O)S + BrBr (bromine) = O=C(S)C(O)=CC(Br)CBr: -1.045
- C=CC=C(O)C(=O)S + [H][H] (hydrogen) = CCC=C(O)C(=O)S: -1.126
- C=CC=C(O)C(=O)S + C=C (ethylene) = O=C(S)C1(O)C=CCCC1: -1.481
- C=CC=C(O)C(=O)S + O (water) = C=CCC(O)(O)C(=O)S: -0.273
- C=CC=C(O)C(=O)S + Br (hydrogen bromide) = O=C(S)C(O)=CCCBr: -0.517
- Cc1ccc(C2=CC(=O)OC2=O)cc1 + ClCl (chlorine) = Cc1ccc(C2=CC(=O)OC2=O)c(Cl)c1 + Cl (hydrogen chloride): -1.178
- Cc1ccc(C2=CC(=O)OC2=O)cc1 + ClCl (chlorine) = O=C1C=C(c2ccc(CCl)cc2)C(=O)O1 + Cl (hydrogen chloride): -1.135
- Cc1ccc(C2=CC(=O)OC2=O)cc1 + O[N+](=O)[O-] (nitric acid) = Cc1ccc(C2=CC(=O)OC2=O)cc1[N+](=O)[O-] + O (water): -1.166
- Cc1ccc(C2=CC(=O)OC2=O)cc1 + O (water) = Cc1ccc(C2(O)CC(=O)OC2=O)cc1: -0.160
- Cc1ccc(C2=CC(=O)OC2=O)cc1 + O[N+](=O)[O-] (nitric acid) = Cc1ccc(C2=CC(=O)OC2=O)c([N+](=O)[O-])c1 + O (water): -1.033
- Cc1ccc(C2=CC(=O)OC2=O)cc1 + Cl (hydrogen chloride) = Cc1ccc(C2C(=O)OC(=O)C2Cl)cc1: -0.100
- Cc1ccc(C2=CC(=O)OC2=O)cc1 + [H][H] (hydrogen) = Cc1ccc(C2CC(=O)OC2=O)cc1: -0.963
- Cc1ccc(C2=CC(=O)OC2=O)cc1 + Br (hydrogen bromide) = Cc1ccc(C2(Br)CC(=O)OC2=O)cc1: -0.263